# Computed conformers (gas phase, atoms numbered as in the SMILES, hydrogens last, from a machine-learned potential, ±0.1 kcal/mol)

## c1ccc(Cc2ccc(-c3ccccc3)[nH]2)cc1

conformer: shape | relative energy (kcal/mol)
- 1: C3-C4-C5-C6 -122°; C4-C5-C6-C7 -136°; C8-C9-C10-C11 25° | 0.00
- 2: C3-C4-C5-C6 110°; C4-C5-C6-C7 144°; C8-C9-C10-C11 161° | 0.02
- 3: C3-C4-C5-C6 -110°; C4-C5-C6-C7 -139°; C8-C9-C10-C11 -24° | 0.02
- 4: C3-C4-C5-C6 112°; C4-C5-C6-C7 136°; C8-C9-C10-C11 -155° | 0.03
- 5: C3-C4-C5-C6 -46°; C4-C5-C6-C7 122°; C8-C9-C10-C11 22° | 0.15

## OCc1cc(Cl)c2[nH]cnc2c1

- 1: H13-O1-C2-C3 -56°; O1-C2-C3-C4 -55° | 0.00
- 2: H13-O1-C2-C3 172°; O1-C2-C3-C4 -32° | 1.18
- 3: H13-O1-C2-C3 -174°; O1-C2-C3-C4 -125° | 1.85

## COc1ccc(C[C@@H](O)C=O)cc1

- 1: C1-O2-C3-C4 -1°; C5-C6-C7-C8 77°; C6-C7-C8-O9 -67°; C7-C8-O9-H22 124°; C7-C8-C10-O11 -126°; hydrogen bond O9-H···O11 2.04 Å | 0.00
- 2: C1-O2-C3-C4 1°; C5-C6-C7-C8 -102°; C6-C7-C8-O9 -67°; C7-C8-O9-H22 124°; C7-C8-C10-O11 -125°; hydrogen bond O9-H···O11 2.04 Å | 0.02
- 3: C1-O2-C3-C4 179°; C5-C6-C7-C8 100°; C6-C7-C8-O9 173°; C7-C8-O9-H22 123°; C7-C8-C10-O11 -121°; hydrogen bond O9-H···O11 2.03 Å | 0.04
- 4: C1-O2-C3-C4 0°; C5-C6-C7-C8 106°; C6-C7-C8-O9 67°; C7-C8-O9-H22 125°; C7-C8-C10-O11 -123°; hydrogen bond O9-H···O11 2.04 Å | 0.70

## N#CC(=O)NCc1nnn(C(=O)N[C@@H]2CCS2)n1

- 1: C2-C3-N5-C6 -180°; C3-N5-C6-C7 177°; N5-C6-C7-N8 -179°; N9-N10-C11-O12 -179°; N10-C11-N13-C14 -175° | 0.00
- 2: C2-C3-N5-C6 -180°; C3-N5-C6-C7 177°; N5-C6-C7-N8 -177°; N9-N10-C11-O12 -180°; N10-C11-N13-C14 -180° | 1.25
- 3: C2-C3-N5-C6 179°; C3-N5-C6-C7 -178°; N5-C6-C7-N8 0°; N9-N10-C11-O12 179°; N10-C11-N13-C14 -179° | 1.48
- 4: C2-C3-N5-C6 -174°; C3-N5-C6-C7 76°; N5-C6-C7-N8 -165°; N9-N10-C11-O12 -178°; N10-C11-N13-C14 -179° | 2.06
- 5: C2-C3-N5-C6 174°; C3-N5-C6-C7 -98°; N5-C6-C7-N8 166°; N9-N10-C11-O12 176°; N10-C11-N13-C14 180° | 2.27

## C[C@@H]1COCC[C@@H]1S(C)(=O)=O

- 1: C6-C7-S8-C9 74°; C1 on C2 axial; S8 on C7 equatorial | 0.00
- 2: C6-C7-S8-C9 -176°; C1 on C2 axial; S8 on C7 equatorial | 0.41
- 3: C6-C7-S8-C9 -44°; C1 on C2 axial; S8 on C7 equatorial | 0.67
- 4: C6-C7-S8-C9 150°; C1 on C2 equatorial; S8 on C7 axial | 1.51
- 5: C6-C7-S8-C9 -81°; C1 on C2 equatorial; S8 on C7 axial | 4.10

## C[C@@H]1COCC[C@H]1S(C)(=O)=O

- 1: C6-C7-S8-C9 77°; C1 on C2 equatorial; S8 on C7 equatorial | 0.00
- 2: C6-C7-S8-C9 -49°; C1 on C2 equatorial; S8 on C7 equatorial | 0.18
- 3: C6-C7-S8-C9 -165°; C1 on C2 axial; S8 on C7 axial | 1.21
- 4: C6-C7-S8-C9 71°; C1 on C2 axial; S8 on C7 axial | 3.55
- 5: C6-C7-S8-C9 -66° | 4.17